Geometry (computed, gas phase, Å, at the energy minimum)

34
C9H15F3N2O3S2
H 2.71 1.01 0.80
H 1.39 -1.34 -3.19
C -2.81 1.82 2.62
H -0.08 2.09 0.15
C -1.19 0.25 1.75
C 0.84 -1.04 0.19
C 0.79 1.96 0.79
H 1.12 2.95 1.10
H -1.22 -0.15 -3.82
O 0.58 1.45 -2.30
H -1.48 -0.40 2.58
H -3.64 2.45 2.32
C 0.81 0.30 -1.99
C 0.45 -0.85 -2.91
O 1.06 -2.35 -0.37
H -0.11 -1.60 -2.35
F 0.59 -3.43 1.53
F 1.56 -4.43 -0.12
S 0.26 1.13 2.31
H -3.16 1.07 3.34
N -0.30 -0.48 -4.09
H 2.37 1.95 -0.65
H 1.24 -0.99 1.20
N -2.27 1.19 1.42
O -3.35 0.36 0.93
C 1.45 -3.28 0.52
H -3.44 0.65 0.02
H 2.51 -0.50 -1.00
H -2.03 2.43 3.07
S -0.96 -0.80 0.26
C 1.57 -0.02 -0.70
C 1.94 1.25 0.07
F 2.63 -2.99 1.06
H 0.15 0.32 -4.53

Structure: CN(O)[C@@H]1SCC[C@H](C(=O)CN)[C@H](OC(F)(F)F)S1

16
C4H9FN2
N -0.04 -1.62 0.54
H -2.08 -1.25 0.82
H 0.70 0.60 -1.60
N 0.89 1.69 0.23
C 1.05 -0.75 0.08
F -0.44 -2.31 -0.68
C -1.07 0.34 -0.36
H 0.54 2.54 -0.19
C 0.44 0.53 -0.54
C -1.15 -0.69 0.76
H 1.68 -1.32 -0.59
H -1.56 1.28 -0.11
H -0.95 -0.23 1.73
H 1.90 1.75 0.21
H -1.52 -0.06 -1.27
H 1.62 -0.49 0.97

Structure: N[C@@H]1CCN(F)C1

18
C9H4N2O3
N 1.63 1.00 -2.88
C -0.03 -2.26 0.42
C 0.11 -0.93 -0.08
C -0.41 0.21 0.59
C 0.99 0.52 -1.75
C 0.48 1.62 -1.08
H -0.62 2.35 0.63
C -0.08 -3.41 0.78
O -1.29 1.19 2.55
C -1.21 0.04 1.84
N 1.55 2.24 -2.93
O -1.75 -0.97 2.19
H -1.85 0.99 3.31
C 0.82 -0.77 -1.27
H -0.15 -4.42 1.12
C -0.23 1.50 0.11
H 1.23 -1.63 -1.78
O 0.79 2.72 -1.77

Structure: C#Cc1cc2nnoc2cc1C(=O)O